Bond dissociation enthalpies (computed, isolated molecules, 298.15 K, ±3 kJ/mol):

O=C(NC1CCNC1)n1cc2ccncc2c1:

bond: radicals formed, bond dissociation enthalpy (kJ/mol)
C-N: O=[C]n1cc2ccncc2c1 + [NH]C1CCNC1, 419.9
C-N: [NH]C(=O)n1cc2ccncc2c1 + [CH]1CCNC1, 396.2
C-N: O=[C]NC1CCNC1 + C1=c2ccncc2=C[N]1, 291.1
N-H: O=C([N]C1CCNC1)n1cc2ccncc2c1 + hydrogen atom ([H]), 434.2
C-H: O=C(N[C]1CCNC1)n1cc2ccncc2c1 + hydrogen atom ([H]), 396.9
C-H: O=C(NC1[CH]CNC1)n1cc2ccncc2c1 + hydrogen atom ([H]), 411.2
C-H: O=C(NC1C[CH]NC1)n1cc2ccncc2c1 + hydrogen atom ([H]), 380.4
N-H: O=C(NC1CC[N]C1)n1cc2ccncc2c1 + hydrogen atom ([H]), 391.0
C-H: O=C(NC1[CH]NCC1)n1cc2ccncc2c1 + hydrogen atom ([H]), 380.1
C-H: O=C(NC1CCNC1)n1[c]c2ccncc2c1 + hydrogen atom ([H]), 470.5
C-H: O=C(NC1CCNC1)n1cc2[c]cncc2c1 + hydrogen atom ([H]), 470.4
C-H: O=C(NC1CCNC1)n1cc2c[c]ncc2c1 + hydrogen atom ([H]), 455.8
C-H: O=C(NC1CCNC1)n1cc2[c]nccc2c1 + hydrogen atom ([H]), 435.9
C-H: O=C(NC1CCNC1)n1[c]c2cnccc2c1 + hydrogen atom ([H]), 471.3

O=C(NC1CCNCC1)c1ccco1:

C-N: O=[C]c1ccco1 + [NH]C1CCNCC1, 417.7
C-N: [NH]C(=O)c1ccco1 + [CH]1CCNCC1, 412.2
C-C: O=[C]NC1CCNCC1 + [c]1ccco1, 462.5
N-H: O=C([N]C1CCNCC1)c1ccco1 + hydrogen atom ([H]), 456.5
C-H: O=C(N[C]1CCNCC1)c1ccco1 + hydrogen atom ([H]), 395.3
C-H: O=C(NC1[CH]CNCC1)c1ccco1 + hydrogen atom ([H]), 422.2
C-H: O=C(NC1C[CH]NCC1)c1ccco1 + hydrogen atom ([H]), 386.3
N-H: O=C(NC1CC[N]CC1)c1ccco1 + hydrogen atom ([H]), 400.9
C-H: O=C(NC1CCNCC1)c1[c]cco1 + hydrogen atom ([H]), 507.5
C-H: O=C(NC1CCNCC1)c1c[c]co1 + hydrogen atom ([H]), 502.3
C-H: O=C(NC1CCNCC1)c1cc[c]o1 + hydrogen atom ([H]), 500.7

O=C(NC1CCOC1)c1cnsc1:

C-N: O=[C]c1cnsc1 + [NH]C1CCOC1, 406.6
C-N: [NH]C(=O)c1cnsc1 + [CH]1CCOC1, 394.7
C-C: O=[C]NC1CCOC1 + [c]1cnsc1, 437.4
N-H: O=C([N]C1CCOC1)c1cnsc1 + hydrogen atom ([H]), 442.9
C-H: O=C(N[C]1CCOC1)c1cnsc1 + hydrogen atom ([H]), 392.4
C-H: O=C(NC1[CH]COC1)c1cnsc1 + hydrogen atom ([H]), 413.4
C-H: O=C(NC1C[CH]OC1)c1cnsc1 + hydrogen atom ([H]), 390.8
C-H: O=C(NC1[CH]OCC1)c1cnsc1 + hydrogen atom ([H]), 388.3
C-H: O=C(NC1CCOC1)c1[c]nsc1 + hydrogen atom ([H]), 457.6
C-H: O=C(NC1CCOC1)c1[c]snc1 + hydrogen atom ([H]), 486.5

O=C(NC1CCOC2CCCCC12)c1cnns1:

C-N: O=[C]c1cnns1 + [NH]C1CCOC2CCCCC12, 415.6
C-N: [NH]C(=O)c1cnns1 + [CH]1CCOC2CCCCC12, 408.2
C-C: O=[C]NC1CCOC2CCCCC12 + [c]1cnns1, 438.9
N-H: O=C([N]C1CCOC2CCCCC12)c1cnns1 + hydrogen atom ([H]), 444.9
C-H: O=C(N[C]1CCOC2CCCCC12)c1cnns1 + hydrogen atom ([H]), 399.0
C-H: O=C(NC1[CH]COC2CCCCC12)c1cnns1 + hydrogen atom ([H]), 422.3
C-H: O=C(NC1C[CH]OC2CCCCC12)c1cnns1 + hydrogen atom ([H]), 402.8
C-H: O=C(NC1CCO[C]2CCCCC21)c1cnns1 + hydrogen atom ([H]), 398.6
C-H: O=C(NC1CCOC2[CH]CCCC12)c1cnns1 + hydrogen atom ([H]), 419.6
C-H: O=C(NC1CCOC2C[CH]CCC12)c1cnns1 + hydrogen atom ([H]), 414.6
C-H: O=C(NC1CCOC2CC[CH]CC12)c1cnns1 + hydrogen atom ([H]), 415.6
C-H: O=C(NC1CCOC2CCC[CH]C12)c1cnns1 + hydrogen atom ([H]), 414.8
C-H: O=C(NC1CCOC2CCCC[C]12)c1cnns1 + hydrogen atom ([H]), 416.6
C-H: O=C(NC1CCOC2CCCCC12)c1[c]nns1 + hydrogen atom ([H]), 481.9